Calculated conformers (isolated molecules, atoms numbered as in the SMILES, hydrogens last, machine-learned potential, ±0.1 kcal/mol)

CCOc1csc(COC[C@H]2C[C@@]3(C#N)CSCC[C@@]3(C=O)C2)c1

conformer	shape	energy above the lowest (kcal/mol)
1	C1-C2-O3-C4 -179°; C2-O3-C4-C5 0°; S6-C7-C8-O9 -49°; C7-C8-O9-C10 -69°; C8-O9-C10-C11 170°; C12 on C13 axial; C14 on C13 equatorial; C21 on C20 axial; C23 on C20 equatorial	0.00
2	C1-C2-O3-C4 79°; C2-O3-C4-C5 4°; S6-C7-C8-O9 -54°; C7-C8-O9-C10 -68°; C8-O9-C10-C11 169°; C12 on C13 axial; C14 on C13 equatorial; C21 on C20 axial; C23 on C20 equatorial	1.22
3	C1-C2-O3-C4 179°; C2-O3-C4-C5 -172°; S6-C7-C8-O9 -79°; C7-C8-O9-C10 -153°; C8-O9-C10-C11 143°; C12 on C13 axial; C14 on C13 equatorial; C21 on C20 axial; C23 on C20 equatorial	2.48
4	C1-C2-O3-C4 179°; C2-O3-C4-C5 -163°; S6-C7-C8-O9 -112°; C7-C8-O9-C10 64°; C8-O9-C10-C11 -155°; C12 on C13 axial; C14 on C13 equatorial; C21 on C20 axial; C23 on C20 equatorial	2.57
5	C1-C2-O3-C4 -80°; C2-O3-C4-C5 -1°; S6-C7-C8-O9 -113°; C7-C8-O9-C10 65°; C8-O9-C10-C11 177°; C12 on C13 axial; C14 on C13 equatorial; C21 on C20 axial; C23 on C20 equatorial	3.28

CC(=O)Nc1cc2ccc(OC(C)=O)cc2o1

conformer	shape	energy above the lowest (kcal/mol)
1	C1-C2-N4-C5 -179°; C2-N4-C5-C6 0°; C9-C10-O11-C12 -99°; C10-O11-C12-C13 180°	0.00
2	C1-C2-N4-C5 178°; C2-N4-C5-C6 1°; C9-C10-O11-C12 -72°; C10-O11-C12-C13 179°	0.01
3	C1-C2-N4-C5 0°; C2-N4-C5-C6 -3°; C9-C10-O11-C12 -126°; C10-O11-C12-C13 178°	2.35
4	C1-C2-N4-C5 0°; C2-N4-C5-C6 -1°; C9-C10-O11-C12 62°; C10-O11-C12-C13 179°	2.43
5	C1-C2-N4-C5 -179°; C2-N4-C5-C6 0°; C9-C10-O11-C12 -92°; C10-O11-C12-C13 0°	3.47

CN(c1ccncc1[Si](C)(C)C)c1c(S)ncn1CN

conformer	shape	energy above the lowest (kcal/mol)
1	C1-N2-C3-C4 13°; C7-C8-Si9-C10 -8°; C1-N2-C13-C14 64°; C13-C14-S15-H36 -168°; C17-N18-C19-N20 -113°	0.00
2	C1-N2-C3-C4 -14°; C7-C8-Si9-C10 -109°; C1-N2-C13-C14 -70°; C13-C14-S15-H36 143°; C17-N18-C19-N20 -87°	0.17
3	C1-N2-C3-C4 121°; C7-C8-Si9-C10 144°; C1-N2-C13-C14 -55°; C13-C14-S15-H36 175°; C17-N18-C19-N20 -107°	1.28
4	C1-N2-C3-C4 132°; C7-C8-Si9-C10 133°; C1-N2-C13-C14 -61°; C13-C14-S15-H36 -30°; C17-N18-C19-N20 -103°	1.64

O/C=C/C=C/C=C/Cc1ccccc1

conformer	shape	energy above the lowest (kcal/mol)
1	H15-O1-C2-C3 0°; C2-C3-C4-C5 180°; C4-C5-C6-C7 180°; C6-C7-C8-C9 0°; C7-C8-C9-C10 89°	0.00
2	H15-O1-C2-C3 0°; C2-C3-C4-C5 180°; C4-C5-C6-C7 179°; C6-C7-C8-C9 -121°; C7-C8-C9-C10 -101°	0.22
3	H15-O1-C2-C3 -180°; C2-C3-C4-C5 -180°; C4-C5-C6-C7 -180°; C6-C7-C8-C9 0°; C7-C8-C9-C10 -89°	1.01
4	H15-O1-C2-C3 -178°; C2-C3-C4-C5 -179°; C4-C5-C6-C7 -179°; C6-C7-C8-C9 -117°; C7-C8-C9-C10 -121°	1.11
5	H15-O1-C2-C3 -3°; C2-C3-C4-C5 -33°; C4-C5-C6-C7 179°; C6-C7-C8-C9 -122°; C7-C8-C9-C10 64°	3.21

O/C=C/C=C\C=C/Cc1ccccc1

conformer	shape	energy above the lowest (kcal/mol)
1	H15-O1-C2-C3 0°; C2-C3-C4-C5 180°; C4-C5-C6-C7 177°; C6-C7-C8-C9 -110°; C7-C8-C9-C10 59°	0.00
2	H15-O1-C2-C3 10°; C2-C3-C4-C5 173°; C4-C5-C6-C7 -51°; C6-C7-C8-C9 112°; C7-C8-C9-C10 -156°	0.35
3	H15-O1-C2-C3 1°; C2-C3-C4-C5 180°; C4-C5-C6-C7 179°; C6-C7-C8-C9 78°; C7-C8-C9-C10 45°	1.29
4	H15-O1-C2-C3 0°; C2-C3-C4-C5 178°; C4-C5-C6-C7 -54°; C6-C7-C8-C9 -123°; C7-C8-C9-C10 -102°	2.17
5	H15-O1-C2-C3 2°; C2-C3-C4-C5 38°; C4-C5-C6-C7 -169°; C6-C7-C8-C9 -115°; C7-C8-C9-C10 58°	3.06

CN([C@H]1CCNCS1)[C@H]1C[C@H]([Si](C)(C)C)O[C@H]1F

conformer	shape	energy above the lowest (kcal/mol)
1	C1-N2-C3-C4 -55°; C1-N2-C9-C10 -36°; C10-C11-Si12-C13 -170°; N2 on C3 equatorial	0.00
2	C1-N2-C3-C4 52°; C1-N2-C9-C10 -56°; C10-C11-Si12-C13 -61°; N2 on C3 axial	3.34
3	C1-N2-C3-C4 -79°; C1-N2-C9-C10 147°; C10-C11-Si12-C13 -52°; N2 on C3 equatorial	4.11
4	C1-N2-C3-C4 -54°; C1-N2-C9-C10 -38°; C10-C11-Si12-C13 68°	4.47